# Enthalpies of homolysis (computed, gas phase, 298.15 K, ±0.5 kcal/mol)

## CP(C)CC(F)CCl

bond,radicals formed,enthalpy of homolysis (kcal/mol)
C-P,C[P]C + [CH2]C(F)CCl,74.4
C-P,[CH3] + C[P]CC(F)CCl,74.6
C-Cl,[CH2]C(F)CP(C)C + [Cl],85.1
C-C,[CH2]P(C)C + F[CH]CCl,85.5
C-C,CP(C)C[CH]F + [CH2]Cl,88.3
C-H,CP(C)C[C](F)CCl + [H],95.9
C-H,CP(C)[CH]C(F)CCl + [H],96.3
C-H,[CH2]P(C)CC(F)CCl + [H],97.5
C-H,CP(C)CC(F)[CH]Cl + [H],98.6
C-F,CP(C)C[CH]CCl + [F],110.8

## c1cc2cc3nccnc3cc2cn1

bond,radicals formed,enthalpy of homolysis (kcal/mol)
C-H,[c]1nccc2cc3nccnc3cc12 + [H],105.8
C-H,[c]1cnc2cc3cnccc3cc2n1 + [H],105.9
C-H,[c]1cnc2cc3ccncc3cc2n1 + [H],106.0
C-H,[c]1cc2cc3nccnc3cc2cn1 + [H],109.5
C-H,[c]1cncc2cc3nccnc3cc12 + [H],113.8
C-H,[c]1c2cnccc2cc2nccnc12 + [H],115.5
C-H,[c]1c2ccncc2cc2nccnc12 + [H],115.5

## CN(C)C1COC(C(F)(F)F)C1

bond,radicals formed,enthalpy of homolysis (kcal/mol)
C-N,C[N]C + FC(F)(F)C1C[CH]CO1,78.3
C-N,[CH3] + C[N]C1COC(C(F)(F)F)C1,78.6
C-H,CN(C)[C]1COC(C(F)(F)F)C1 + [H],92.1
C-H,[CH2]N(C)C1COC(C(F)(F)F)C1 + [H],92.5
C-H,CN(C)C1CO[C](C(F)(F)F)C1 + [H],94.5
C-C,CN(C)C1C[CH]OC1 + F[C](F)F,94.5
C-H,CN(C)C1[CH]OC(C(F)(F)F)C1 + [H],95.7
C-H,CN(C)C1[CH]C(C(F)(F)F)OC1 + [H],99.6
C-F,CN(C)C1COC([C](F)F)C1 + [F],127.7

## C#Cc1ccc2nc(F)[nH]c2c1

bond,radicals formed,enthalpy of homolysis (kcal/mol)
N-H,C#Cc1ccc2c(c1)[N]C(F)=N2 + [H],94.4
C-H,C#Cc1[c]cc2nc(F)[nH]c2c1 + [H],114.4
C-H,C#Cc1c[c]c2nc(F)[nH]c2c1 + [H],115.0
C-H,C#Cc1[c]c2[nH]c(F)nc2cc1 + [H],115.1
C-H,[C]#Cc1ccc2nc(F)[nH]c2c1 + [H],129.5
C-F,C#Cc1ccc2n[c][nH]c2c1 + [F],129.9
C-C,[C]#C + Fc1nc2cc[c]cc2[nH]1,140.2

## COC(=O)c1ccccc1O

bond,radicals formed,enthalpy of homolysis (kcal/mol)
C-O,[CH3] + [O]C(=O)c1ccccc1O,90.9
O-H,COC(=O)c1ccccc1[O] + [H],98.5
C-H,[CH2]OC(=O)c1ccccc1O + [H],99.6
C-O,C[O] + O=[C]c1ccccc1O,102.1
C-H,COC(=O)c1cc[c]cc1O + [H],112.5
C-H,COC(=O)c1[c]cccc1O + [H],113.4
C-H,COC(=O)c1c[c]ccc1O + [H],114.0
C-C,CO[C]=O + Oc1[c]cccc1,114.2
C-H,COC(=O)c1ccc[c]c1O + [H],115.2
C-O,COC(=O)c1[c]cccc1 + [OH],118.3

## CC(=O)NC1CC(=O)N(C(=O)O)C1

bond,radicals formed,enthalpy of homolysis (kcal/mol)
C-C,[CH3] + O=[C]NC1CC(=O)N(C(=O)O)C1,89.3
C-H,CC(=O)N[C]1CC(=O)N(C(=O)O)C1 + [H],93.3
C-N,CC([NH])=O + O=C(O)N1C[CH]CC1=O,93.4
C-H,CC(=O)NC1[CH]N(C(=O)O)C(=O)C1 + [H],95.5
C-H,CC(=O)NC1[CH]C(=O)N(C(=O)O)C1 + [H],95.6
C-N,C[C]=O + [NH]C1CC(=O)N(C(=O)O)C1,96.9
C-H,[CH2]C(=O)NC1CC(=O)N(C(=O)O)C1 + [H],98.6
C-N,CC(=O)NC1C[N]C(=O)C1 + O=[C]O,106.4
N-H,CC(=O)[N]C1CC(=O)N(C(=O)O)C1 + [H],107.5
C-O,CC(=O)NC1CC(=O)N([C]=O)C1 + [OH],113.3
O-H,CC(=O)NC1CC(=O)N(C([O])=O)C1 + [H],114.8